# Effects of one substituent (computed, gas phase, 298.15 K, ±0.5 kcal/mol)

## Bond dissociation enthalpy

| substituent | molecule | product | bond dissociation enthalpy (kcal/mol) |
| --- | --- | --- | --- |
| vinyl | C=CCN(C=O)Cc1ccco1 | C=C[CH]N(C=O)Cc1ccco1 + [H] | 83.4 |
| trimethylsilyl | C[Si](C)(C)CN(C=O)Cc1ccco1 | C[Si](C)(C)[CH]N(C=O)Cc1ccco1 + [H] | 88.8 |
| hydroxy | O=CN(CO)Cc1ccco1 | O=CN([CH]O)Cc1ccco1 + [H] | 93.1 |
| mercapto | O=CN(CS)Cc1ccco1 | O=CN([CH]S)Cc1ccco1 + [H] | 93.8 |
| H | CN(C=O)Cc1ccco1 | [CH2]N(C=O)Cc1ccco1 + [H] | 94.1 |
| methoxy | COCN(C=O)Cc1ccco1 | CO[CH]N(C=O)Cc1ccco1 + [H] | 96.3 |

## Loss of hydrogen bromide

| substituent | molecule | product | reaction enthalpy (kcal/mol) |
| --- | --- | --- | --- |
| 2-thienyl | C=CCCC(Br)c1cccs1 | C=CCC=Cc1cccs1 + Br | 14.2 |
| acetamido | C=CCCC(Br)NC(C)=O | C=CCC=CNC(C)=O + Br | 15.4 |
| 4-aminophenyl | C=CCCC(Br)c1ccc(N)cc1 | C=CCC=Cc1ccc(N)cc1 + Br | 15.7 |
| fluoro | C=CCCC(F)Br | C=CCC=CF + Br | 17.8 |
| H | C=CCCCBr | C=CCC=C + Br | 17.8 |
| dimethylamino | C=CCCC(Br)N(C)C | C=CCC=CN(C)C + Br | 20.3 |

## Proton affinity

| substituent | molecule | product | proton affinity (kcal/mol) |
| --- | --- | --- | --- |
| cyano | N#Cc1ncco1 | N#Cc1[nH+]cco1 | 194.9 |
| acetyl | CC(=O)c1ncco1 | CC(=O)c1[nH+]cco1 | 210.0 |
| ethynyl | C#Cc1ncco1 | C#Cc1[nH+]cco1 | 211.4 |
| vinyl | C=Cc1ncco1 | C=Cc1[nH+]cco1 | 216.9 |
| ethyl | CCc1ncco1 | CCc1[nH+]cco1 | 218.1 |
| isopropyl | CC(C)c1ncco1 | CC(C)c1[nH+]cco1 | 219.6 |
| phenyl | c1ccc(-c2ncco2)cc1 | c1ccc(-c2[nH+]cco2)cc1 | 219.7 |
| acetamido | CC(=O)Nc1ncco1 | CC(=O)Nc1[nH+]cco1 | 223.9 |